# Geometry, computed (gas phase, Å, at the energy minimum)

## C=C[C@@H](OC/C=C\P(C)C)P(C)C, C10H20OP2

Rotational constants (GHz): 1.014, 0.314, 0.298

33
C=C[C@@H](OC/C=C\P(C)C)P(C)C
C 1.6394 -0.8193 2.6595
C 1.7403 -0.8500 1.3320
C 1.2736 0.2451 0.4203
O 0.4619 1.1992 1.0800
C -0.8949 0.7683 1.2068
C -1.6202 0.9257 -0.0947
C -2.1255 -0.0683 -0.8359
P -2.0530 -1.8387 -0.4139
C -3.8169 -2.2539 -0.7276
C -1.3424 -2.4479 -1.9980
P 2.7481 1.0619 -0.3746
C 3.3086 2.0961 1.0321
C 1.8615 2.3316 -1.3604
H 1.1814 0.0212 3.1620
H 2.0090 -1.6351 3.2631
H 2.2074 -1.6953 0.8395
H 0.7199 -0.2024 -0.4175
H -0.9367 -0.2632 1.5604
H -1.3340 1.4178 1.9636
H -1.6973 1.9461 -0.4581
H -2.6155 0.1894 -1.7738
H -4.1573 -1.8747 -1.6926
H -4.4359 -1.8282 0.0603
H -3.9396 -3.3365 -0.7093
H -0.2928 -2.1635 -2.0625
H -1.3998 -3.5362 -2.0197
H -1.8735 -2.0475 -2.8633
H 2.4976 2.7041 1.4304
H 4.1154 2.7423 0.6882
H 3.6989 1.4549 1.8210
H 1.1563 2.8902 -0.7462
H 2.5900 3.0169 -1.7925
H 1.3261 1.8499 -2.1787

## Clc1ccc([C@@H]2CO2)cc1, C8H7ClO

Rotational constants (GHz): 4.180, 0.540, 0.494

17
Clc1ccc([C@@H]2CO2)cc1
Cl -0.8796 -1.7230 3.7017
C -0.4343 -1.0763 2.1586
C 0.8964 -0.7776 1.9032
C 1.2444 -0.2614 0.6607
C 0.2764 -0.0382 -0.3149
C 0.6687 0.5373 -1.6248
C -0.0441 1.6789 -2.2078
O -0.2446 0.3568 -2.7069
C -1.0532 -0.3528 -0.0407
C -1.4143 -0.8727 1.1951
H 1.6438 -0.9526 2.6627
H 2.2812 -0.0332 0.4508
H 1.7097 0.4045 -1.8981
H 0.4751 2.3490 -2.8804
H -0.8841 2.0932 -1.6637
H -1.8001 -0.2072 -0.8087
H -2.4414 -1.1246 1.4133

## CCO[C@@H]1C[C@H]1Cl, C5H9ClO

Rotational constants (GHz): 4.965, 1.003, 0.885

16
CCO[C@@H]1C[C@H]1Cl
C -2.5808 0.0420 -0.2624
C -1.1956 0.6159 -0.1039
O -0.2610 -0.3548 -0.5595
C 1.0455 0.0784 -0.4066
C 2.0855 -0.9822 -0.2592
C 1.7031 -0.1340 0.9206
Cl 2.8377 1.0586 1.5203
H -3.3258 0.7585 0.0793
H -2.6806 -0.8699 0.3228
H -2.7776 -0.1940 -1.3058
H -1.0804 1.5341 -0.6889
H -0.9861 0.8587 0.9426
H 1.3102 0.9827 -0.9453
H 3.0491 -0.8045 -0.7101
H 1.7409 -2.0050 -0.2486
H 1.1158 -0.5844 1.7048

## C#C[C@@H]1[C@@H](C/N=N/c2ccncn2)CCCC[C@@H]1C, C15H20N4

Rotational constants (GHz): 0.857, 0.160, 0.147

39
C#C[C@@H]1[C@@H](C/N=N/c2ccncn2)CCCC[C@@H]1C
C -0.5715 1.4095 3.6393
C -0.1403 1.5972 2.5285
C 0.3772 1.7699 1.1671
C -0.0361 0.5397 0.3263
C -1.5271 0.6592 0.0074
N -2.0373 -0.6386 -0.4173
N -2.4930 -0.6256 -1.5749
C -2.9488 -1.9205 -1.9938
C -2.3620 -3.1021 -1.5555
C -2.8802 -4.2699 -2.0878
N -3.8913 -4.2773 -2.9627
C -4.3677 -3.0813 -3.3009
N -3.9395 -1.8917 -2.8751
C 0.7920 0.3311 -0.9451
C 2.0454 -0.5121 -0.7105
C 3.1698 0.1639 0.0673
C 2.7604 0.8325 1.3781
C 1.8894 2.0764 1.1661
C 2.2188 3.1736 2.1715
H -0.9522 1.2592 4.6191
H -0.1178 2.6496 0.7395
H 0.0846 -0.3462 0.9552
H -1.7103 1.4125 -0.7629
H -2.0696 0.9161 0.9191
H -1.5526 -3.0957 -0.8433
H -2.4789 -5.2350 -1.8080
H -5.1885 -3.0691 -4.0049
H 0.1715 -0.1880 -1.6779
H 1.0454 1.2935 -1.3982
H 1.7403 -1.4210 -0.1830
H 2.4419 -0.8363 -1.6747
H 3.9445 -0.5792 0.2669
H 3.6328 0.9265 -0.5663
H 3.6690 1.1324 1.9039
H 2.2503 0.1227 2.0362
H 2.1165 2.4701 0.1719
H 1.5748 4.0435 2.0359
H 3.2532 3.4938 2.0512
H 2.0869 2.8166 3.1923

## C#C[C@@H]1[C@H](C/N=N/c2ccncn2)CCCC[C@@H]1C, C15H20N4

Rotational constants (GHz): 0.750, 0.178, 0.170

39
C#C[C@@H]1[C@H](C/N=N/c2ccncn2)CCCC[C@@H]1C
C 3.4484 0.3801 0.0935
C 2.2743 0.2517 -0.1518
C 0.8478 0.0918 -0.4446
C 0.2985 -1.2560 0.0668
C -0.0066 -1.1769 1.5625
N -1.1674 -0.3233 1.7923
N -0.9069 0.6611 2.5074
C -2.0541 1.4949 2.7323
C -3.3570 1.0104 2.7287
C -4.3483 1.9352 3.0070
N -4.0846 3.2220 3.2572
C -2.7983 3.5621 3.2274
N -1.7577 2.7621 2.9899
C 1.1947 -2.4742 -0.1678
C 1.8513 -2.5963 -1.5455
C 1.0325 -2.0603 -2.7195
C 1.1990 -0.5559 -2.9285
C 0.5036 0.3586 -1.9250
C 0.7770 1.8165 -2.2744
H 4.4797 0.5030 0.3141
H 0.3333 0.8787 0.1169
H -0.6535 -1.4130 -0.4469
H -0.2871 -2.1699 1.9201
H 0.8570 -0.8124 2.1237
H -3.5682 -0.0261 2.5210
H -5.3900 1.6436 3.0323
H -2.5678 4.5998 3.4252
H 0.5759 -3.3562 0.0165
H 1.9791 -2.4838 0.5931
H 2.0793 -3.6505 -1.7104
H 2.8083 -2.0730 -1.5371
H 1.3671 -2.5609 -3.6297
H -0.0253 -2.3159 -2.6037
H 2.2688 -0.3239 -2.9304
H 0.8248 -0.2878 -3.9196
H -0.5754 0.1848 -2.0017
H 1.8410 2.0382 -2.1853
H 0.2362 2.4896 -1.6085
H 0.4705 2.0320 -3.2977